**Calculated tautomeric equilibria (isolated molecules, 298.15 K, ±0.5 kcal/mol)**

tautomer A	tautomer B	ΔH (A to B) (kcal/mol)	ΔG (A to B) (kcal/mol)	B at equilibrium (%)
N#CC=CC(O)=NC=C(O)O	N#CCCC(=O)N=CC(=O)O	-20.4	-20.5	>99
N#CCC=C(O)N=CC(=O)O	N#CCCC(=O)N=CC(=O)O	-10.8	-11.4	>99
N#CC=CC(=O)NCC(=O)O	N#CCCC(=O)N=CC(=O)O	8.5	8.7	<1
N#CC=CC(O)=NCC(=O)O	N#CCCC(=O)N=CC(=O)O	-4.1	-4.5	>99
O=C1CC=C(C(F)(F)F)O1	Oc1ccc(C(F)(F)F)o1	8.6	8.4	<1